Binding of pairs of molecules (calculated, isolated molecules, best geometry found, against the relaxed molecules far apart, machine-learned potential, ±0.1 kcal/mol)

pair                 binding energy (kcal/mol)  closest contact
CSC(=O)CO with OC=O  11.6                       O···H 1.73 Å